**Electron affinities of radicals (computed, isolated molecules, 298.15 K, from a machine-learned potential, ±3 kJ/mol)**

| radical | anion | electron affinity (kJ/mol) |
| --- | --- | --- |
| COc1ccc(C(=O)[C]2CCNCC2C)c(CC(N)=O)c1N | COc1ccc(C(=O)[C-]2CCNCC2C)c(CC(N)=O)c1N | 230.7 |
| COc1ccc(C(=O)C2CC[N]CC2C)c(CC(N)=O)c1N | COc1ccc(C(=O)C2CC[N-]CC2C)c(CC(N)=O)c1N | 119.0 |
| COc1ccc(C(=O)C2CCNCC2C)c([CH]C(N)=O)c1N | COc1ccc(C(=O)C2CCNCC2C)c([CH-]C(N)=O)c1N | 200.2 |
| COc1ccc(C(=O)C2CCNCC2C)c(CC([NH])=O)c1N | COc1ccc(C(=O)C2CCNCC2C)c(CC([NH-])=O)c1N | 279.2 |
| COc1ccc(C(=O)[CH]c2ccc(F)cc2OC)cc1 | COc1ccc(C(=O)[CH-]c2ccc(F)cc2OC)cc1 | 229.8 |
| COc1ccc(C(Br)C[N]C(=O)c2ccccn2)cc1 | COc1ccc(C(Br)C[N-]C(=O)c2ccccn2)cc1 | 304.1 |
| COc1ccc(C([CH]C(=O)c2cnco2)Sc2ccccc2)nc1 | COc1ccc(C([CH-]C(=O)c2cnco2)Sc2ccccc2)nc1 | 250.6 |
| COc1ccc(C([NH])=O)cc1SC | COc1ccc(C([NH-])=O)cc1SC | 295.1 |
| COc1ccc(C([NH])CO)c(C)c1 | COc1ccc(C([NH-])CO)c(C)c1 | 153.2 |
| COc1ccc(C(N)C[O])c(C)c1 | COc1ccc(C(N)C[O-])c(C)c1 | 216.0 |
| COc1ccc(C([O])(NC(=O)O)c2cccc(O)c2)c(C)n1 | COc1ccc(C([O-])(NC(=O)O)c2cccc(O)c2)c(C)n1 | 321.5 |
| COc1ccc(C(O)([N]C(=O)O)c2cccc(O)c2)c(C)n1 | COc1ccc(C(O)([N-]C(=O)O)c2cccc(O)c2)c(C)n1 | 355.1 |
| COc1ccc(C(O)(NC([O])=O)c2cccc(O)c2)c(C)n1 | COc1ccc(C(O)(NC(=O)[O-])c2cccc(O)c2)c(C)n1 | 407.4 |
| COc1ccc(C(O)(NC(=O)O)c2cccc([O])c2)c(C)n1 | COc1ccc(C(O)(NC(=O)O)c2cccc([O-])c2)c(C)n1 | 257.5 |